**Reaction enthalpies from bond strengths, calculated (gas phase, 298.15 K, bond dissociation enthalpies in kcal/mol, ±0.5 kcal/mol)**

C1CNCCN1 + CCl (chloromethane) → C (methane) + ClC1CNCCN1
Broken: H-C in C1CNCCN1 92.6, C-Cl in CCl (chloromethane) 83.6
Formed: H-C in C (methane) 104.7, C-Cl in ClC1CNCCN1 84.4
ΔH = 176.2 - 189.1 = -12.9 kcal/mol

N#Cc1ccc(CCCC=O)cc1 + Br (hydrogen bromide) → O=CCCBr + Cc1ccc(C#N)cc1
Broken: C-C in N#Cc1ccc(CCCC=O)cc1 77.1, Br-H in Br (hydrogen bromide) 87.2
Formed: C-Br in O=CCCBr 70.1, C-H in Cc1ccc(C#N)cc1 89.2
ΔH = 164.3 - 159.3 = 5.0 kcal/mol

CC(=O)COC(=O)CF + [H][H] (hydrogen) → F (hydrogen fluoride) + CC(=O)COC(C)=O
Broken: F-C in CC(=O)COC(=O)CF 104.4, H-H in [H][H] (hydrogen) 104.1
Formed: F-H in F (hydrogen fluoride) 136.3, C-H in CC(=O)COC(C)=O 98.8
ΔH = 208.5 - 235.1 = -26.6 kcal/mol

COCNCCl + O (water) → COCNCO + Cl (hydrogen chloride)
Broken: C-Cl in COCNCCl 81.9, O-H in O (water) 118.6
Formed: C-O in COCNCO 95.2, Cl-H in Cl (hydrogen chloride) 103.0
ΔH = 200.5 - 198.2 = 2.3 kcal/mol

Oc1nc(F)c[nH]1 + CCl (chloromethane) → C (methane) + Oc1nc(F)c(Cl)[nH]1
Broken: H-C in Oc1nc(F)c[nH]1 119.1, C-Cl in CCl (chloromethane) 83.6
Formed: H-C in C (methane) 104.7, C-Cl in Oc1nc(F)c(Cl)[nH]1 97.9
ΔH = 202.7 - 202.6 = 0.1 kcal/mol